Distorted molecules: calculated positions (Å) and forces (eV/Å, ±0.009); atoms in the order of the SMILES, hydrogens last

# C=CC/C=C/CCO

Energy above the relaxed shape: 0.201 eV

| atom | x (Å) | y (Å) | z (Å) | Fx (eV/Å) | Fy (eV/Å) | Fz (eV/Å) |
| --- | --- | --- | --- | --- | --- | --- |
| C1 | 1.414 | -2.391 | 0.179 | -1.040 | 0.697 | -0.349 |
| C2 | 0.989 | -2.249 | -1.098 | 1.077 | -1.299 | 0.528 |
| C3 | -0.030 | -1.295 | -1.630 | -0.253 | 0.005 | -0.363 |
| C4 | -0.696 | -0.443 | -0.601 | -0.129 | -2.218 | 0.009 |
| C5 | -0.660 | 0.856 | -0.567 | -0.446 | 1.929 | 1.317 |
| C6 | -1.261 | 1.717 | 0.527 | -0.313 | -1.179 | 0.534 |
| C7 | -0.181 | 2.339 | 1.417 | -0.249 | -1.089 | 0.733 |
| O8 | 0.614 | 1.337 | 2.088 | -0.398 | 0.221 | -0.616 |
| H9 | 2.133 | -3.159 | 0.461 | -0.236 | 0.350 | -0.080 |
| H10 | 0.951 | -1.756 | 0.961 | 0.600 | -0.524 | -0.387 |
| H11 | 1.426 | -2.972 | -1.819 | -0.376 | 0.705 | 0.289 |
| H12 | 0.430 | -0.649 | -2.380 | 0.075 | -0.034 | -0.061 |
| H13 | -0.788 | -1.888 | -2.177 | 0.215 | 0.201 | 0.203 |
| H14 | -1.249 | -0.987 | 0.153 | -0.089 | 0.009 | 0.196 |
| H15 | -0.111 | 1.381 | -1.298 | 0.636 | 0.569 | -0.917 |
| H16 | -1.853 | 2.506 | 0.080 | -0.188 | 0.249 | -0.044 |
| H17 | -1.944 | 1.073 | 1.159 | 0.706 | 0.755 | -0.597 |
| H18 | 0.463 | 2.972 | 0.855 | 0.570 | 0.581 | -0.705 |
| H19 | -0.623 | 2.953 | 2.201 | -0.063 | -0.170 | 0.007 |
| H20 | 0.903 | 0.719 | 1.399 | -0.099 | 0.240 | 0.302 |

# CC#C[C@@H]1O[C@@H]1N(C)C

Energy above the relaxed shape: 1.239 eV

| atom | x (Å) | y (Å) | z (Å) | Fx (eV/Å) | Fy (eV/Å) | Fz (eV/Å) |
| --- | --- | --- | --- | --- | --- | --- |
| C1 | -0.837 | 1.681 | -3.124 | 1.376 | -1.695 | -4.015 |
| C2 | -1.055 | 0.625 | -2.185 | 0.957 | 4.626 | -4.016 |
| C3 | -1.117 | -0.125 | -1.320 | -0.741 | -4.519 | 5.818 |
| C4 | -1.280 | -1.072 | -0.236 | -2.308 | -0.318 | -3.667 |
| O5 | -1.840 | -0.653 | 1.048 | -1.654 | 1.349 | -0.545 |
| C6 | -0.557 | -1.032 | 0.924 | 4.930 | -2.113 | 4.556 |
| N7 | 0.505 | -0.049 | 1.138 | -2.811 | 0.094 | 1.814 |
| C8 | 1.733 | -0.465 | 0.632 | 2.436 | 0.015 | -0.018 |
| C9 | 0.585 | 0.228 | 2.597 | 0.747 | -0.538 | -1.145 |
| H10 | -1.631 | 2.393 | -3.133 | -0.410 | 0.493 | -0.122 |
| H11 | 0.166 | 2.168 | -3.129 | -0.841 | -0.343 | 0.647 |
| H12 | -0.796 | 1.093 | -4.200 | -0.429 | 1.735 | 2.206 |
| H13 | -1.713 | -1.998 | -0.591 | 0.112 | -0.191 | 0.248 |
| H14 | -0.383 | -2.024 | 1.518 | 0.153 | 1.370 | -1.113 |
| H15 | 1.646 | -0.694 | -0.406 | 0.000 | -0.018 | -0.879 |
| H16 | 2.540 | 0.327 | 0.760 | -1.111 | -0.852 | -0.133 |
| H17 | 2.100 | -1.375 | 1.121 | 0.219 | -0.175 | 0.149 |
| H18 | 1.292 | 1.017 | 2.649 | 0.450 | 0.966 | 0.452 |
| H19 | -0.368 | 0.537 | 2.949 | -0.735 | 0.280 | 0.325 |
| H20 | 0.996 | -0.577 | 3.242 | -0.339 | -0.165 | -0.565 |

# C/C(=C/CO)c1ccco1

Energy above the relaxed shape: 0.316 eV

| atom | x (Å) | y (Å) | z (Å) | Fx (eV/Å) | Fy (eV/Å) | Fz (eV/Å) |
| --- | --- | --- | --- | --- | --- | --- |
| C1 | -1.109 | 1.875 | 0.853 | -0.104 | 1.824 | -1.886 |
| C2 | -0.774 | 0.499 | 0.354 | -0.503 | 1.009 | 0.623 |
| C3 | -1.680 | -0.466 | 0.565 | 0.718 | 0.030 | -0.345 |
| C4 | -1.528 | -1.863 | 0.148 | 0.569 | -1.674 | -0.539 |
| O5 | -0.694 | -2.656 | 1.021 | -0.269 | 0.217 | -0.014 |
| C6 | 0.532 | 0.391 | -0.266 | -1.301 | 0.764 | 0.609 |
| C7 | 1.405 | 1.347 | -0.669 | 0.751 | -0.947 | -0.638 |
| C8 | 2.549 | 0.652 | -1.189 | -0.685 | -1.402 | 0.484 |
| C9 | 2.269 | -0.690 | -0.988 | 0.716 | 0.452 | -0.716 |
| O10 | 1.019 | -0.828 | -0.442 | 1.503 | -1.356 | -0.435 |
| H11 | -1.112 | 2.639 | -0.041 | 0.016 | -1.348 | 1.550 |
| H12 | -2.106 | 1.931 | 1.290 | 0.154 | -0.153 | 0.006 |
| H13 | -0.380 | 2.267 | 1.557 | 0.087 | -0.092 | 0.123 |
| H14 | -2.580 | -0.221 | 1.077 | -0.468 | 0.314 | 0.368 |
| H15 | -2.489 | -2.382 | 0.164 | 0.111 | 0.141 | -0.052 |
| H16 | -1.113 | -1.939 | -0.874 | -0.303 | 0.121 | 0.344 |
| H17 | 0.204 | -2.322 | 0.943 | -0.139 | 0.081 | -0.085 |
| H18 | 1.231 | 2.376 | -0.703 | -0.191 | 1.187 | 0.129 |
| H19 | 3.431 | 1.048 | -1.659 | 0.012 | 0.046 | 0.106 |
| H20 | 2.829 | -1.608 | -1.246 | -0.673 | 0.785 | 0.365 |

# Cc1ccc([C@@H]2C[C@@H]2/C=C\B(O)O)cc1

Energy above the relaxed shape: 0.258 eV

| atom | x (Å) | y (Å) | z (Å) | Fx (eV/Å) | Fy (eV/Å) | Fz (eV/Å) |
| --- | --- | --- | --- | --- | --- | --- |
| C1 | 2.268 | -2.283 | -3.418 | -0.015 | -0.008 | -0.045 |
| C2 | 1.201 | -1.732 | -2.515 | -0.006 | 0.016 | -0.015 |
| C3 | 1.123 | -2.133 | -1.179 | -0.009 | -0.007 | -0.014 |
| C4 | 0.151 | -1.620 | -0.334 | -0.010 | 0.018 | 0.012 |
| C5 | -0.782 | -0.687 | -0.796 | 0.030 | -0.012 | -0.014 |
| C6 | -1.815 | -0.157 | 0.137 | -0.020 | 0.007 | -0.009 |
| C7 | -2.371 | 1.220 | -0.007 | 0.024 | 0.001 | -0.043 |
| C8 | -1.463 | 0.914 | 1.165 | 0.149 | 0.073 | 0.267 |
| C9 | -0.109 | 1.481 | 1.154 | 1.537 | 0.731 | 0.862 |
| C10 | 0.690 | 1.898 | 2.206 | -5.701 | -2.406 | 0.630 |
| B11 | 0.206 | 1.806 | 3.723 | 0.740 | 0.277 | -0.660 |
| O12 | -0.967 | 1.246 | 4.139 | 0.056 | 0.013 | -0.226 |
| O13 | 1.020 | 2.315 | 4.704 | -0.009 | 0.022 | 0.200 |
| C14 | -0.711 | -0.293 | -2.128 | 0.008 | -0.002 | -0.014 |
| C15 | 0.269 | -0.807 | -2.975 | -0.012 | -0.020 | 0.054 |
| H16 | 3.257 | -1.957 | -3.097 | 0.021 | 0.009 | 0.011 |
| H17 | 2.123 | -1.951 | -4.445 | 0.000 | -0.008 | 0.031 |
| H18 | 2.264 | -3.372 | -3.411 | -0.002 | 0.002 | 0.002 |
| H19 | 1.836 | -2.854 | -0.798 | 0.009 | -0.002 | 0.004 |
| H20 | 0.116 | -1.933 | 0.701 | 0.001 | 0.002 | -0.001 |
| H21 | -2.500 | -0.905 | 0.517 | 0.018 | 0.013 | 0.004 |
| H22 | -3.418 | 1.381 | 0.198 | 0.007 | 0.001 | 0.014 |
| H23 | -1.956 | 1.846 | -0.785 | -0.003 | -0.005 | 0.018 |
| H24 | -1.928 | 0.810 | 2.131 | -0.019 | -0.012 | -0.012 |
| H25 | 0.331 | 1.589 | 0.167 | -0.087 | -0.052 | -0.141 |
| H26 | 1.593 | 2.270 | 1.996 | 3.313 | 1.353 | -0.900 |
| H27 | -1.049 | 1.302 | 5.094 | 0.030 | 0.014 | -0.010 |
| H28 | 1.824 | 2.704 | 4.360 | -0.045 | -0.027 | 0.014 |
| H29 | -1.429 | 0.419 | -2.513 | -0.005 | 0.006 | -0.001 |
| H30 | 0.304 | -0.486 | -4.008 | 0.003 | 0.005 | -0.018 |

# O/N=C(/Br)C[C@@H]1CO1

Energy above the relaxed shape: 1.119 eV

| atom | x (Å) | y (Å) | z (Å) | Fx (eV/Å) | Fy (eV/Å) | Fz (eV/Å) |
| --- | --- | --- | --- | --- | --- | --- |
| O1 | -1.542 | 2.164 | 0.189 | 0.397 | 1.094 | 0.773 |
| N2 | -0.101 | 2.327 | 0.403 | -1.136 | -1.615 | -1.015 |
| C3 | 0.439 | 1.285 | -0.134 | 1.317 | 1.792 | 0.561 |
| Br4 | 2.373 | 1.415 | 0.049 | -0.755 | -0.360 | -0.159 |
| C5 | -0.155 | 0.078 | -0.798 | 5.163 | 0.296 | 0.670 |
| C6 | -0.268 | -0.956 | 0.261 | -1.195 | -1.994 | -0.539 |
| C7 | 0.824 | -1.967 | 0.504 | -6.621 | 0.615 | 1.173 |
| O8 | -0.521 | -2.209 | -0.382 | 2.214 | -0.210 | 1.663 |
| H9 | -1.889 | 2.962 | 0.640 | 0.350 | -0.733 | -0.429 |
| H10 | 0.551 | -0.246 | -1.643 | -1.047 | 0.265 | 1.365 |
| H11 | -1.021 | 0.386 | -1.191 | -3.567 | 0.674 | -1.373 |
| H12 | -1.065 | -0.790 | 1.023 | 1.122 | 0.290 | -0.241 |
| H13 | 0.685 | -2.490 | 1.458 | 0.774 | 0.049 | -0.741 |
| H14 | 1.604 | -1.946 | -0.121 | 2.983 | -0.163 | -1.707 |

# C=C(C)[C@@H](CC(C)C)C(=O)O

Energy above the relaxed shape: 0.520 eV

| atom | x (Å) | y (Å) | z (Å) | Fx (eV/Å) | Fy (eV/Å) | Fz (eV/Å) |
| --- | --- | --- | --- | --- | --- | --- |
| C1 | -1.489 | -2.476 | -1.178 | -1.932 | -3.701 | -0.875 |
| C2 | -0.628 | -1.546 | -1.336 | 3.308 | 3.966 | 0.173 |
| C3 | 0.506 | -1.532 | -2.352 | -0.735 | -1.483 | 0.664 |
| C4 | -0.636 | -0.285 | -0.400 | -0.443 | -1.690 | 0.387 |
| C5 | 0.727 | -0.028 | 0.268 | -1.941 | -0.714 | 1.482 |
| C6 | 0.661 | 1.087 | 1.290 | 0.110 | 2.447 | -0.842 |
| C7 | -0.290 | 0.877 | 2.452 | -1.175 | 0.030 | -1.261 |
| C8 | 2.062 | 1.364 | 1.832 | 0.608 | -0.292 | -2.221 |
| C9 | -1.062 | 0.874 | -1.204 | -1.099 | 1.093 | -0.591 |
| O10 | -0.364 | 1.533 | -1.926 | 0.338 | 0.093 | -0.153 |
| O11 | -2.401 | 1.147 | -1.084 | 0.406 | -0.317 | 0.169 |
| H12 | -1.477 | -3.394 | -1.837 | -0.060 | 1.130 | 0.860 |
| H13 | -2.250 | -2.417 | -0.431 | -0.377 | -0.047 | 0.310 |
| H14 | 0.316 | -2.393 | -2.996 | 0.335 | 0.130 | -0.197 |
| H15 | 1.485 | -1.666 | -1.868 | -0.358 | 0.165 | -0.160 |
| H16 | 0.488 | -0.634 | -2.926 | 0.139 | 0.632 | -0.369 |
| H17 | -1.432 | -0.471 | 0.347 | 0.533 | 0.113 | -0.245 |
| H18 | 1.004 | -0.933 | 0.823 | 0.195 | -0.094 | -0.416 |
| H19 | 1.425 | 0.222 | -0.469 | 1.182 | 0.185 | -1.026 |
| H20 | 0.331 | 2.025 | 0.703 | 0.429 | -1.134 | 0.917 |
| H21 | -0.230 | 1.653 | 3.193 | 0.056 | 0.491 | 0.127 |
| H22 | -0.018 | -0.029 | 2.929 | 0.072 | -1.096 | 0.619 |
| H23 | -1.347 | 0.804 | 2.093 | 0.797 | 0.033 | 0.465 |
| H24 | 2.800 | 1.563 | 1.004 | -0.802 | -0.080 | 0.635 |
| H25 | 2.447 | 0.501 | 2.327 | 0.197 | -0.693 | 0.631 |
| H26 | 2.091 | 2.194 | 2.479 | -0.048 | 0.972 | 0.885 |
| H27 | -2.609 | 1.894 | -1.663 | 0.262 | -0.139 | 0.029 |

# CS/C=C\[C@@H](O)[C@H]1CO1

Energy above the relaxed shape: 6.085 eV

| atom | x (Å) | y (Å) | z (Å) | Fx (eV/Å) | Fy (eV/Å) | Fz (eV/Å) |
| --- | --- | --- | --- | --- | --- | --- |
| C1 | 3.003 | -1.322 | 0.260 | 1.648 | -1.696 | -4.330 |
| S2 | 1.624 | -0.311 | -0.068 | 4.150 | 3.094 | -3.959 |
| C3 | 0.521 | -0.836 | 0.895 | 1.432 | -4.578 | 8.446 |
| C4 | -0.730 | -0.687 | 0.930 | -7.005 | -0.065 | -1.607 |
| C5 | -1.451 | -0.158 | -0.349 | 0.007 | -2.576 | 2.792 |
| O6 | -2.744 | -0.671 | -0.456 | 3.311 | -5.393 | 4.979 |
| C7 | -1.683 | 1.176 | -0.173 | 2.177 | 10.963 | 1.876 |
| C8 | -0.620 | 2.233 | -0.989 | -14.289 | 7.196 | 11.464 |
| O9 | -2.167 | 2.001 | -1.275 | 2.327 | -1.497 | 0.949 |
| H10 | 2.757 | -2.431 | -0.059 | 0.910 | 2.215 | 0.308 |
| H11 | 3.548 | -1.359 | 1.125 | 0.123 | 0.235 | 3.209 |
| H12 | 3.885 | -0.800 | -0.354 | -2.026 | -1.540 | 0.315 |
| H13 | 0.874 | -1.388 | 1.951 | -0.298 | 1.444 | -2.748 |
| H14 | -1.385 | -1.096 | 1.723 | 0.590 | 0.466 | -0.572 |
| H15 | -0.685 | -0.252 | -1.061 | 0.215 | -1.095 | -2.250 |
| H16 | -3.194 | -0.304 | -1.093 | -3.423 | 3.306 | -5.421 |
| H17 | -1.854 | 1.651 | 0.985 | -0.140 | -1.532 | -3.418 |
| H18 | -0.078 | 1.776 | -1.491 | 9.013 | -6.559 | -8.708 |
| H19 | -0.687 | 3.295 | -0.502 | 1.280 | -2.388 | -1.323 |

# C=C/C=C\C=N\CC#N

Energy above the relaxed shape: 0.169 eV

| atom | x (Å) | y (Å) | z (Å) | Fx (eV/Å) | Fy (eV/Å) | Fz (eV/Å) |
| --- | --- | --- | --- | --- | --- | --- |
| C1 | -2.915 | -0.562 | -2.117 | -0.658 | -0.374 | -0.330 |
| C2 | -1.898 | -0.302 | -1.302 | 0.195 | -0.350 | 1.015 |
| C3 | -0.634 | 0.160 | -1.785 | 1.521 | 0.730 | -0.611 |
| C4 | 0.502 | 0.470 | -1.076 | -1.886 | -0.564 | -1.920 |
| C5 | 0.635 | 0.314 | 0.312 | -1.631 | -0.600 | 2.028 |
| N6 | 1.705 | 0.620 | 0.906 | 1.280 | 0.344 | 0.742 |
| C7 | 1.739 | 0.450 | 2.357 | -0.224 | -0.108 | -0.517 |
| C8 | 2.751 | -0.532 | 2.746 | -0.295 | 0.550 | -0.174 |
| N9 | 3.546 | -1.293 | 3.078 | 0.461 | -0.511 | 0.186 |
| H10 | -2.848 | -0.474 | -3.198 | 0.067 | 0.162 | 0.212 |
| H11 | -3.843 | -0.937 | -1.710 | -0.067 | 0.021 | -0.089 |
| H12 | -2.008 | -0.505 | -0.228 | -0.039 | 0.244 | -0.540 |
| H13 | -0.565 | 0.313 | -2.882 | -0.142 | -0.112 | 0.761 |
| H14 | 1.334 | 0.822 | -1.632 | 0.688 | 0.244 | -0.172 |
| H15 | -0.259 | -0.066 | 0.911 | 0.935 | 0.354 | -0.740 |
| H16 | 0.782 | 0.107 | 2.734 | -0.350 | -0.128 | 0.217 |
| H17 | 1.962 | 1.397 | 2.841 | 0.145 | 0.099 | -0.069 |